## Conformers of C=C(C)c1ccc(Oc2ccccc2)cc1 (calculated, isolated molecules, atoms numbered as in the SMILES, hydrogens last, from a machine-learned potential, ±0.4 kJ/mol)

conformer	shape	ΔE (kJ/mol)
1	C1-C2-C4-C5 29°; C6-C7-O8-C9 -39°; C7-O8-C9-C10 139°	0.00
2	C1-C2-C4-C5 27°; C6-C7-O8-C9 146°; C7-O8-C9-C10 -43°	0.21
3	C1-C2-C4-C5 154°; C6-C7-O8-C9 135°; C7-O8-C9-C10 150°	0.41
4	C1-C2-C4-C5 21°; C6-C7-O8-C9 30°; C7-O8-C9-C10 49°	0.62
5	C1-C2-C4-C5 153°; C6-C7-O8-C9 173°; C7-O8-C9-C10 -83°	1.16